**Enthalpies of homolysis, calculated (isolated molecules, 298.15 K, some bonds left out, machine-learned potential, ±2 kJ/mol)**

CC(=O)c1ccncc1[N+](=O)[O-]:

bond: radicals formed, enthalpy of homolysis (kJ/mol)
C-C: C[C]=O + O=[N+]([O-])c1[c]ccnc1, 393
C-H: [CH2]C(=O)c1ccncc1[N+](=O)[O-] + [H], 402
C-H: CC(=O)c1[c]cncc1[N+](=O)[O-] + [H], 477
C-H: CC(=O)c1c[c]ncc1[N+](=O)[O-] + [H], 454
C-H: CC(=O)c1ccn[c]c1[N+](=O)[O-] + [H], 456
C-N: CC(=O)c1[c]cncc1 + O=[N+][O-], 275

CC(=O)c1cnccc1-c1ccccc1:

C-C: [CH3] + O=[C]c1cnccc1-c1ccccc1, 348
C-C: C[C]=O + [c]1cnccc1-c1ccccc1, 395
C-C: CC(=O)c1[c]ccnc1 + [c]1ccccc1, 477
C-H: [CH2]C(=O)c1cnccc1-c1ccccc1 + [H], 398
C-H: CC(=O)c1[c]nccc1-c1ccccc1 + [H], 454
C-H: CC(=O)c1cn[c]cc1-c1ccccc1 + [H], 450
C-H: CC(=O)c1cnc[c]c1-c1ccccc1 + [H], 475
C-H: CC(=O)c1cnccc1-c1[c]cccc1 + [H], 474
C-H: CC(=O)c1cnccc1-c1c[c]ccc1 + [H], 473
C-H: CC(=O)c1cnccc1-c1cc[c]cc1 + [H], 473

CC(=O)c1cnccc1C#N:

C-C: [CH3] + N#Cc1ccncc1[C]=O, 357
C-C: C[C]=O + N#Cc1[c]cncc1, 402
C-C: CC(=O)c1[c]ccnc1 + [C]#N, 532
C-H: [CH2]C(=O)c1cnccc1C#N + [H], 400
C-H: CC(=O)c1[c]nccc1C#N + [H], 448
C-H: CC(=O)c1cn[c]cc1C#N + [H], 454
C-H: CC(=O)c1cnc[c]c1C#N + [H], 481

CC(=O)c1cnccc1C(=O)O:

C-C: [CH3] + O=[C]c1cnccc1C(=O)O, 332
C-C: C[C]=O + O=C(O)c1[c]cncc1, 392
C-C: CC(=O)c1[c]ccnc1 + O=[C]O, 414
C-H: [CH2]C(=O)c1cnccc1C(=O)O + [H], 402
C-H: CC(=O)c1[c]nccc1C(=O)O + [H], 442
C-H: CC(=O)c1cn[c]cc1C(=O)O + [H], 453
C-H: CC(=O)c1cnc[c]c1C(=O)O + [H], 479
O-H: CC(=O)c1cnccc1C([O])=O + [H], 463